## Tautomers, calculated (gas phase, 298.15 K, ±0.9 kcal/mol)

tautomer A: tautomer B, ΔH (A to B) (kcal/mol), ΔG (A to B) (kcal/mol), B at equilibrium (%)
CC1C(N(C)CC=C(O)c2cccs2)CCCC1(C)[N+](=O)[O-]: CC1C(N(C)CCC(=O)c2cccs2)CCCC1(C)[N+](=O)[O-], -7.7, -7.9, >99